## Bond dissociation enthalpy by substituent (computed, gas phase, 298.15 K, ±0.5 kcal/mol)

substituent	molecule	product	bond dissociation enthalpy (kcal/mol)
fluoro	OCN1CCN(F)CC1	OCN1[CH]CN(F)CC1 + [H]	93.3
acetoxy	CC(=O)ON1CCN(CO)CC1	CC(=O)ON1C[CH]N(CO)CC1 + [H]	92.8
bromo	OCN1CCN(Br)CC1	OCN1[CH]CN(Br)CC1 + [H]	92.7
cyano	N#CN1CCN(CO)CC1	N#CN1C[CH]N(CO)CC1 + [H]	93.6
methoxycarbonyl	COC(=O)N1CCN(CO)CC1	COC(=O)N1C[CH]N(CO)CC1 + [H]	93.9
trifluoromethyl	OCN1CCN(C(F)(F)F)CC1	OCN1[CH]CN(C(F)(F)F)CC1 + [H]	94.4
dimethylamino	CN(C)N1CCN(CO)CC1	CN(C)N1C[CH]N(CO)CC1 + [H]	93.7
cyclopropyl	OCN1CCN(C2CC2)CC1	OCN1[CH]CN(C2CC2)CC1 + [H]	93.5
hydroxymethyl	OCN1CCN(CO)CC1	OCN1[CH]CN(CO)CC1 + [H]	93.5
tert-butyl	CC(C)(C)N1CCN(CO)CC1	CC(C)(C)N1C[CH]N(CO)CC1 + [H]	94.2
carbamoyl	NC(=O)N1CCN(CO)CC1	NC(=O)N1C[CH]N(CO)CC1 + [H]	95.2
nitro	O=[N+]([O-])N1CCN(CO)CC1	O=[N+]([O-])N1C[CH]N(CO)CC1 + [H]	93.8
benzyl	OCN1CCN(Cc2ccccc2)CC1	OCN1[CH]CN(Cc2ccccc2)CC1 + [H]	93.5
ethyl	CCN1CCN(CO)CC1	CCN1C[CH]N(CO)CC1 + [H]	93.4
methylsulfonyl	CS(=O)(=O)N1CCN(CO)CC1	CS(=O)(=O)N1C[CH]N(CO)CC1 + [H]	94.2
acetyl	CC(=O)N1CCN(CO)CC1	CC(=O)N1C[CH]N(CO)CC1 + [H]	93.8
ethynyl	C#CN1CCN(CO)CC1	C#CN1C[CH]N(CO)CC1 + [H]	92.9
formyl	O=CN1CCN(CO)CC1	O=CN1C[CH]N(CO)CC1 + [H]	93.1
acetamido	CC(=O)NN1CCN(CO)CC1	CC(=O)NN1C[CH]N(CO)CC1 + [H]	94.0
carboxy	O=C(O)N1CCN(CO)CC1	O=C(O)N1C[CH]N(CO)CC1 + [H]	92.8

substituent	molecule	product	bond dissociation enthalpy (kcal/mol)
2-oxopropyl	CC(=O)CCc1cccc(C=O)c1	CC(=O)C[CH]c1cccc(C=O)c1 + [H]	88.9
H	Cc1cccc(C=O)c1	[CH2]c1cccc(C=O)c1 + [H]	89.8
carboxymethyl	O=Cc1cccc(CCC(=O)O)c1	O=Cc1cccc([CH]CC(=O)O)c1 + [H]	88.9
hydroxymethyl	O=Cc1cccc(CCO)c1	O=Cc1cccc([CH]CO)c1 + [H]	89.8
2-hydroxyethyl	O=Cc1cccc(CCCO)c1	O=Cc1cccc([CH]CCO)c1 + [H]	89.1
cyanomethyl	N#CCCc1cccc(C=O)c1	N#CC[CH]c1cccc(C=O)c1 + [H]	89.9
allyl	C=CCCc1cccc(C=O)c1	C=CC[CH]c1cccc(C=O)c1 + [H]	88.4
chloromethyl	O=Cc1cccc(CCCl)c1	O=Cc1cccc([CH]CCl)c1 + [H]	88.5
aminomethyl	NCCc1cccc(C=O)c1	NC[CH]c1cccc(C=O)c1 + [H]	89.6
isopropyl	CC(C)Cc1cccc(C=O)c1	CC(C)[CH]c1cccc(C=O)c1 + [H]	88.8
benzyl	O=Cc1cccc(CCc2ccccc2)c1	O=Cc1cccc([CH]Cc2ccccc2)c1 + [H]	89.6
methoxymethyl	COCCc1cccc(C=O)c1	COC[CH]c1cccc(C=O)c1 + [H]	89.9